# Bond lengths and angles of O=P(O)(O)O[P@@](=O)(O)OCc1ccc(F)cc1 (computed, gas phase, atoms numbered as in the SMILES, hydrogens last)

bond: length (Å)
O1=P2: 1.462
P2-O3: 1.556
P2-O4: 1.562
P2-O5: 1.608
O5-P6: 1.614
P6=O7: 1.465
P6-O8: 1.556
P6-O9: 1.550
O9-C10: 1.457
C10-C11: 1.492
C11:C12: 1.393
C12:C13: 1.389
C13:C14: 1.383
C14-F15: 1.341
C14:C16: 1.383
C16:C17: 1.389
C17:C11: 1.393

angle: value (degrees)
O1-P2-O3: 118.7
O1-P2-O4: 116.3
O1-P2-O5: 109.5
O3-P2-O4: 102.1
O3-P2-O5: 104.4
O4-P2-O5: 104.3
P2-O5-P6: 115.1
O5-P6-O7: 108.5
O5-P6-O8: 104.7
O5-P6-O9: 104.9
O7-P6-O8: 118.3
O7-P6-O9: 117.2
O8-P6-O9: 101.8
P6-O9-C10: 119.3